Conformers (computed, gas phase, atoms numbered as in the SMILES, hydrogens last, ±0.1 kcal/mol)

O=C1CC[C@@H](S)N1

| conformer | shape | relative energy (kcal/mol) |
| --- | --- | --- |
| 1 | C4-C5-S6-H13 56° | 0.00 |
| 2 | C4-C5-S6-H13 55° | 0.25 |
| 3 | C4-C5-S6-H13 175° | 0.34 |
| 4 | C4-C5-S6-H13 -162° | 0.92 |
| 5 | C4-C5-S6-H13 -95° | 1.77 |

CC(C)c1ccc2c(c1)[C@@H](C(C)(C)C)C2

| conformer | shape | relative energy (kcal/mol) |
| --- | --- | --- |
| 1 | C1-C2-C4-C5 118°; C8-C10-C11-C12 168° | 0.00 |
| 2 | C1-C2-C4-C5 -61°; C8-C10-C11-C12 -73° | 0.17 |